**Computed effects of one substituent (isolated molecules, 298.15 K, machine-learned potential, ±0.02 eV)**

Bond dissociation enthalpy

substituent     molecule                        product                                bond dissociation enthalpy (eV)
4-cyanophenyl   C=CCCC(=O)OC(=O)Cc1ccc(C#N)cc1  C=CCCC(=O)O[C]=O + [CH2]c1ccc(C#N)cc1  3.340
4-chlorophenyl  C=CCCC(=O)OC(=O)Cc1ccc(Cl)cc1   C=CCCC(=O)O[C]=O + [CH2]c1ccc(Cl)cc1   3.376
phenyl          C=CCCC(=O)OC(=O)Cc1ccccc1       C=CCCC(=O)O[C]=O + [CH2]c1ccccc1       3.410
acetamido       C=CCCC(=O)OC(=O)CNC(C)=O        C=CCCC(=O)O[C]=O + [CH2]NC(C)=O        3.614
difluoromethyl  C=CCCC(=O)OC(=O)CC(F)F          C=CCCC(=O)O[C]=O + [CH2]C(F)F          3.898
H               C=CCCC(=O)OC(C)=O               C=CCCC(=O)O[C]=O + [CH3]               3.940
2-hydroxyethyl  C=CCCC(=O)OC(=O)CCCO            C=CCCC(=O)O[C]=O + [CH2]CCO            4.028

substituent     molecule             product                      bond dissociation enthalpy (eV)
benzyl          N#CCC(O)CCc1ccccc1   N#CCC([O])CCc1ccccc1 + [H]   4.617
methyl          CCC(O)CC#N           CCC([O])CC#N + [H]           4.651
H               CC(O)CC#N            CC([O])CC#N + [H]            4.663
phenyl          N#CCC(O)Cc1ccccc1    N#CCC([O])Cc1ccccc1 + [H]    4.668
fluoromethyl    N#CCC(O)CCF          N#CCC([O])CCF + [H]          4.686
methoxy         COCC(O)CC#N          COCC([O])CC#N + [H]          4.707
acetyl          CC(=O)CC(O)CC#N      CC(=O)CC([O])CC#N + [H]      4.728
cyano           N#CCC(O)CC#N         N#CCC([O])CC#N + [H]         4.739
acetamido       CC(=O)NCC(O)CC#N     CC(=O)NCC([O])CC#N + [H]     4.761
methylsulfonyl  CS(=O)(=O)CC(O)CC#N  CS(=O)(=O)CC([O])CC#N + [H]  4.798

Deprotonation enthalpy

substituent      molecule                     product                          deprotonation enthalpy (eV)
nitro            C#CCNS(=O)(=O)C[N+](=O)[O-]  C#CCNS(=O)(=O)[CH-][N+](=O)[O-]  14.177
methylsulfonyl   C#CCNS(=O)(=O)CS(C)(=O)=O    C#CCNS(=O)(=O)[CH-]S(C)(=O)=O    14.415
carboxy          C#CCNS(=O)(=O)CC(=O)O        C#CCNS(=O)(=O)[CH-]C(=O)O        14.543
cyano            C#CCNS(=O)(=O)CC#N           C#CCNS(=O)(=O)[CH-]C#N           14.547
carbamoyl        C#CCNS(=O)(=O)CC(N)=O        C#CCNS(=O)(=O)[CH-]C(N)=O        14.746
trifluoromethyl  C#CCNS(=O)(=O)CC(F)(F)F      C#CCNS(=O)(=O)[CH-]C(F)(F)F      14.949
ethynyl          C#CCNS(=O)(=O)CC#C           C#C[CH-]S(=O)(=O)NCC#C           15.053
phenyl           C#CCNS(=O)(=O)Cc1ccccc1      C#CCNS(=O)(=O)[CH-]c1ccccc1      15.187
vinyl            C#CCNS(=O)(=O)CC=C           C#CCNS(=O)(=O)[CH-]C=C           15.254
mercapto         C#CCNS(=O)(=O)CS             C#CCNS(=O)(=O)[CH-]S             15.325
bromo            C#CCNS(=O)(=O)CBr            C#CCNS(=O)(=O)[CH-]Br            15.329
chloro           C#CCNS(=O)(=O)CCl            C#CCNS(=O)(=O)[CH-]Cl            15.408
acetoxy          C#CCNS(=O)(=O)COC(C)=O       C#CCNS(=O)(=O)[CH-]OC(C)=O       15.672
benzyl           C#CCNS(=O)(=O)CCc1ccccc1     C#CCNS(=O)(=O)[CH-]Cc1ccccc1     15.674
cyclopropyl      C#CCNS(=O)(=O)CC1CC1         C#CCNS(=O)(=O)[CH-]C1CC1         15.744
isopropyl        C#CCNS(=O)(=O)CC(C)C         C#CCNS(=O)(=O)[CH-]C(C)C         15.771
aminomethyl      C#CCNS(=O)(=O)CCN            C#CCNS(=O)(=O)[CH-]CN            15.835
ethyl            C#CCNS(=O)(=O)CCC            C#CCNS(=O)(=O)[CH-]CC            15.841
amino            C#CCNS(=O)(=O)CN             C#CCNS(=O)(=O)[CH-]N             15.867
methyl           C#CCNS(=O)(=O)CC             C#CCNS(=O)(=O)[CH-]C             15.911